Electron affinities of radicals, computed (isolated molecules, 298.15 K, ±2 kJ/mol):

radical: anion; electron affinity (kJ/mol)
CSC12CCC1CC[C](C(N)=O)C2: CSC12CCC1CC[C-](C(N)=O)C2; 144.3
CSC1(S[CH]C#N)CCNC1: CSC1(S[CH-]C#N)CCNC1; 213.6
CSC12CCC1CCC(C([NH])=O)C2: CSC12CCC1CCC(C([NH-])=O)C2; 285.5